Calculated conformers (gas phase, atoms numbered as in the SMILES, hydrogens last, ±0.004 eV)

**N=C(CBr)OCOc1ccccc1**

conformer: shape | relative energy (eV)
1: N1-C2-C3-Br4 -3°; N1-C2-O5-C6 -8°; C2-O5-C6-O7 -80°; O5-C6-O7-C8 -74°; C6-O7-C8-C9 11° | 0.000
2: N1-C2-C3-Br4 -2°; N1-C2-O5-C6 1°; C2-O5-C6-O7 178°; O5-C6-O7-C8 78°; C6-O7-C8-C9 -10° | 0.008
3: N1-C2-C3-Br4 4°; N1-C2-O5-C6 -1°; C2-O5-C6-O7 -170°; O5-C6-O7-C8 78°; C6-O7-C8-C9 -8° | 0.010
4: N1-C2-C3-Br4 -104°; N1-C2-O5-C6 5°; C2-O5-C6-O7 179°; O5-C6-O7-C8 -78°; C6-O7-C8-C9 -167° | 0.044

**N=C(CBr)OCc1ccc(F)cc1**

1: N1-C2-C3-Br4 -2°; N1-C2-O5-C6 -2°; C2-O5-C6-C7 -86°; O5-C6-C7-C8 96° | 0.000
2: N1-C2-C3-Br4 1°; N1-C2-O5-C6 0°; C2-O5-C6-C7 178°; O5-C6-C7-C8 -95° | 0.016
3: N1-C2-C3-Br4 -102°; N1-C2-O5-C6 3°; C2-O5-C6-C7 -179°; O5-C6-C7-C8 -81° | 0.071
4: N1-C2-C3-Br4 -110°; N1-C2-O5-C6 6°; C2-O5-C6-C7 175°; O5-C6-C7-C8 -54° | 0.148

**N=C(CBr)OCc1ccccc1**

1: N1-C2-C3-Br4 -5°; N1-C2-O5-C6 -5°; C2-O5-C6-C7 -85°; O5-C6-C7-C8 -79° | 0.000
2: N1-C2-C3-Br4 -3°; N1-C2-O5-C6 -3°; C2-O5-C6-C7 -86°; O5-C6-C7-C8 -80° | 0.000
3: N1-C2-C3-Br4 0°; N1-C2-O5-C6 0°; C2-O5-C6-C7 180°; O5-C6-C7-C8 89° | 0.008
4: N1-C2-C3-Br4 -1°; N1-C2-O5-C6 0°; C2-O5-C6-C7 180°; O5-C6-C7-C8 -76° | 0.009
5: N1-C2-C3-Br4 4°; N1-C2-O5-C6 0°; C2-O5-C6-C7 -178°; O5-C6-C7-C8 -6° | 0.028

**N=C(CC(=O)O)OCC(F)F**

1: N1-C2-C3-C4 0°; C2-C3-C4-O5 0°; C3-C4-O6-H15 180°; N1-C2-O7-C8 3°; C2-O7-C8-C9 -79°; hydrogen bond N1-H···O5 2.05 Å | 0.000
2: N1-C2-C3-C4 -1°; C2-C3-C4-O5 1°; C3-C4-O6-H15 180°; N1-C2-O7-C8 -1°; C2-O7-C8-C9 -179°; hydrogen bond N1-H···O5 2.06 Å | 0.023
3: N1-C2-C3-C4 100°; C2-C3-C4-O5 -13°; C3-C4-O6-H15 179°; N1-C2-O7-C8 -4°; C2-O7-C8-C9 -81° | 0.068
4: N1-C2-C3-C4 -105°; C2-C3-C4-O5 10°; C3-C4-O6-H15 -179°; N1-C2-O7-C8 7°; C2-O7-C8-C9 -81° | 0.069
5: N1-C2-C3-C4 106°; C2-C3-C4-O5 -10°; C3-C4-O6-H15 179°; N1-C2-O7-C8 -3°; C2-O7-C8-C9 -175° | 0.078